## Isomers, computed (isolated molecules, 298.15 K)

### C7H9BO4 (±0.2 kcal/mol)

isomer: ΔH relative to the lowest isomer listed (kcal/mol)
CC#CCOC(=O)/C=C\B(O)O: 0.0
CC#CCOC(=O)/C=C/B(O)O: 3.3

### C17H25BrFN3S (±0.3 kcal/mol)

C=C[C@]1(CCC[C@@]2(F)CNCCc3n[nH]c(Br)c32)CCCCS1: 0.0
C=C[C@]1(CCC[C@]2(F)CNCCc3n[nH]c(Br)c32)CCCCS1: 1.1

### C8H15N3O2SSi (±0.7 kcal/mol)

Cc1nnc([Si](C)(C)C)nc1S(C)(=O)=O: 63.0
CC(=O)Nc1c(O[Si](C)(C)C)n[nH]c1S: 0.0

### C4H8S2 (±0.16 kcal/mol)

SC/C=C/CS: 0.0
SC/C=C\CS: 1.7

### C10H14O4S2 (±0.7 kcal/mol)

CS(=O)(=O)CCc1cccc(S(C)(=O)=O)c1: 0.0
CCc1cc(S(C)(=O)=O)cc(S(C)(=O)=O)c1: 1.5

### C5H10BNO3 (±0.2 kcal/mol)

CC(=O)C/C=N\CB(O)O: 3.0
CC(=O)C/C=N/CB(O)O: 0.0